**Reaction enthalpies from bond strengths, computed (gas phase, 298.15 K, bond dissociation enthalpies in kJ/mol, machine-learned potential, ±2 kJ/mol)**

CC(C[N+](=O)[O-])C(C)(C)C + ammonia (N) -> methylamine (CN) + CC(C)(C)CC[N+](=O)[O-]
Broken: C-C in CC(C[N+](=O)[O-])C(C)(C)C 364, N-H in ammonia (N) 449
Formed: C-N in methylamine (CN) 352, C-H in CC(C)(C)CC[N+](=O)[O-] 415
ΔH = 813 - 767 = 46 kJ/mol

CC(C[N+](=O)[O-])C(N)=O + chloromethane (CCl) -> acetamide (CC(N)=O) + CC(Cl)C[N+](=O)[O-]
Broken: C-C in CC(C[N+](=O)[O-])C(N)=O 360, C-Cl in chloromethane (CCl) 350
Formed: C-C in acetamide (CC(N)=O) 367, C-Cl in CC(Cl)C[N+](=O)[O-] 347
ΔH = 710 - 714 = -4 kJ/mol